Calculated reaction enthalpies from bond strengths (isolated molecules, 298.15 K, bond dissociation enthalpies in kJ/mol, from a machine-learned potential, ±2 kJ/mol)

C#CCc1ccccn1 (2-propargylpyridine) + CCl (chloromethane) -> C (methane) + C#CCc1ncccc1Cl: ΔH -13.0 kJ/mol
  broken: H-C in C#CCc1ccccn1 (2-propargylpyridine) 475.8, C-Cl in CCl (chloromethane) 349.7
  formed: H-C in C (methane) 438.0, C-Cl in C#CCc1ncccc1Cl 400.5